Reaction energies (computed, isolated molecules, 298.15 K, ±0.03 eV)

reaction	type	heat of reaction (eV)	ΔG (eV)
ONc1cccc(B(O)O)c1 + O[N+](=O)[O-] -> O=[N+]([O-])c1ccc(B(O)O)cc1NO + O	nitration of the aromatic ring with nitric acid	-1.320	-1.235
ONc1cccc(B(O)O)c1 + O[N+](=O)[O-] -> O=[N+]([O-])c1c(NO)cccc1B(O)O + O	nitration of the aromatic ring with nitric acid	-1.280	-1.179
ONc1cccc(B(O)O)c1 + ClCl -> ONc1ccc(Cl)c(B(O)O)c1 + Cl	chlorination of the aromatic ring	-1.404	-1.362
ONc1cccc(B(O)O)c1 + ClCl -> ONc1cccc(B(O)O)c1Cl + Cl	chlorination of the aromatic ring	-1.404	-1.351
CN(C)c1cc(N(C)C)on1 + ClCl -> CN(C)c1cc(N(C)CCl)on1 + Cl	chlorination of a saturated carbon	-1.382	-1.342
CN(C)c1cc(N(C)C)on1 + ClCl -> CN(C)c1cc(N(C)CCl)no1 + Cl	chlorination of a saturated carbon	-1.421	-1.392
CN(C)c1cc(N(C)C)on1 + O[N+](=O)[O-] -> CN(C)c1noc(N(C)C)c1[N+](=O)[O-] + O	nitration of the aromatic ring with nitric acid	-1.048	-0.957
CN(C)c1cc(N(C)C)on1 + ClCl -> CN(C)c1noc(N(C)C)c1Cl + Cl	chlorination of the aromatic ring	-0.951	-0.916
CCc1nc(C(N)=O)cs1 + ClCl -> CCc1nc(C(N)=O)c(Cl)s1 + Cl	chlorination of the aromatic ring	-0.946	-0.926
CCc1nc(C(N)=O)cs1 + ClCl -> CC(Cl)c1nc(C(N)=O)cs1 + Cl	chlorination of a saturated carbon	-1.222	-1.181
CCc1nc(C(N)=O)cs1 + O[N+](=O)[O-] -> CCc1nc(C(N)=O)c([N+](=O)[O-])s1 + O	nitration of the aromatic ring with nitric acid	-0.674	-0.620
CCc1nc(C(N)=O)cs1 + C -> CC + Cc1nc(C(N)=O)cs1	exchange of groups with methane	0.118	0.063
CCc1cc(N)[nH]n1 + ClCl -> CC(Cl)c1cc(N)[nH]n1 + Cl	chlorination of a saturated carbon	-1.324	-1.289
CCc1cc(N)[nH]n1 + ClCl -> CCc1n[nH]c(N)c1Cl + Cl	chlorination of the aromatic ring	-1.226	-1.202
CCc1cc(N)[nH]n1 + O[N+](=O)[O-] -> CCc1n[nH]c(N)c1[N+](=O)[O-] + O	nitration of the aromatic ring with nitric acid	-1.522	-1.412
CCc1cc(N)[nH]n1 + C -> CC + Cc1cc(N)[nH]n1	exchange of groups with methane	0.100	0.061